Reaction energies (computed, gas phase, 298.15 K, ±0.8 kcal/mol):

| reaction | reaction enthalpy (kcal/mol) | Gibbs energy of reaction (kcal/mol) |
| --- | --- | --- |
| Fc1cc2[nH]cc(C3CC3)c2cc1Cl + hydrogen chloride (Cl) = Fc1ccc2c(C3CC3)c[nH]c2c1 + chlorine (ClCl) | 26.7 | 26.2 |
| O=[N+]([O-])c1cc(F)cc2[nH]cc(C3CC3)c12 + water (O) = Fc1ccc2c(C3CC3)c[nH]c2c1 + nitric acid (O[N+](=O)[O-]) | 27.4 | 25.6 |
| Fc1ccc2c(S)c[nH]c2c1Cl + hydrogen chloride (Cl) = Fc1ccc2c(S)c[nH]c2c1 + chlorine (ClCl) | 27.5 | 27.0 |
| O=[N+]([O-])c1cc(F)cc2[nH]cc(S)c12 + water (O) = Fc1ccc2c(S)c[nH]c2c1 + nitric acid (O[N+](=O)[O-]) | 25.3 | 23.7 |
| hydrogen cyanide (C#N) + Cc1c[nH]c2cc(-c3ccccc3)ccc12 = N#Cc1c[nH]c2cc(-c3ccccc3)ccc12 + methane (C) | -10.9 | -10.0 |
| N#Cc1c[nH]c2cc(-c3ccccc3)c(Cl)cc12 + hydrogen chloride (Cl) = N#Cc1c[nH]c2cc(-c3ccccc3)ccc12 + chlorine (ClCl) | 26.6 | 26.0 |
| N#Cc1c[nH]c2cc(Br)c(Cl)cc12 + hydrogen chloride (Cl) = N#Cc1c[nH]c2cc(Br)ccc12 + chlorine (ClCl) | 26.2 | 25.6 |
| N#Cc1c[nH]c2cc(Br)cc([N+](=O)[O-])c12 + water (O) = N#Cc1c[nH]c2cc(Br)ccc12 + nitric acid (O[N+](=O)[O-]) | 23.9 | 22.2 |
| N#Cc1c[nH]c2cc(C(F)(F)F)c(Cl)cc12 + hydrogen chloride (Cl) = N#Cc1c[nH]c2cc(C(F)(F)F)ccc12 + chlorine (ClCl) | 25.0 | 24.3 |
| NC(=O)c1c[nH]c2cc(C(F)(F)F)ccc12 = N#Cc1c[nH]c2cc(C(F)(F)F)ccc12 + water (O) | 17.6 | 6.1 |
| Cc1ccc2c(C#N)c[nH]c2c1 + formamide (NC=O) = N#Cc1c[nH]c2cc(C(N)=O)ccc12 + methane (C) | -8.8 | -5.7 |
| N#Cc1c[nH]c2c(Cl)c(C(N)=O)ccc12 + hydrogen chloride (Cl) = N#Cc1c[nH]c2cc(C(N)=O)ccc12 + chlorine (ClCl) | 26.1 | 25.7 |
| N#Cc1c(Cl)[nH]c2cc(C3CC3)ccc12 + hydrogen chloride (Cl) = N#Cc1c[nH]c2cc(C3CC3)ccc12 + chlorine (ClCl) | 26.2 | 25.8 |
| hydrogen cyanide (C#N) + Cc1c[nH]c2cc(C3CC3)ccc12 = N#Cc1c[nH]c2cc(C3CC3)ccc12 + methane (C) | -11.3 | -10.5 |
| N#Cc1c[nH]c2cc(CO)c([N+](=O)[O-])cc12 + water (O) = N#Cc1c[nH]c2cc(CO)ccc12 + nitric acid (O[N+](=O)[O-]) | 28.9 | 26.7 |
| NC(=O)c1c[nH]c2cc(CO)ccc12 = N#Cc1c[nH]c2cc(CO)ccc12 + water (O) | 17.1 | 5.6 |